## Calculated reaction energies (gas phase, 298.15 K, ±0.6 kcal/mol)

reaction                                                    reaction enthalpy (kcal/mol)  ΔG (kcal/mol)  log10 K
C#CCC1C=CCOO1 + [H][H] -> C#CCC1CCCOO1                      -30.3                         -21.4          15.7
C#CCC1C=CCOO1 + Cl -> C#CCC1CC(Cl)COO1                      -16.6                         -5.7           4.2
C#CCC1C=CCOO1 + BrBr -> C#CCC1OOCC(Br)C1Br                  -28.7                         -16.7          12.2
C#CCC1C=CCOO1 + C -> C#CC + CC1C=CCOO1                      1.3                           0.2            -0.1
C=CCOC=CB(O)O + ClCl -> C=CC(Cl)OC=CB(O)O + Cl              -30.0                         -29.7          21.8
C=CCOC=CB(O)O + O -> C=CCOC(O)CB(O)O                        -13.1                         -1.8           1.3
C=CCOC=CB(O)O + C -> C=CC + COC=CB(O)O                      4.5                           2.0            -1.5
C=CCOC=CB(O)O + BrBr -> OB(O)C=COCC(Br)CBr                  -27.4                         -16.0          11.7
C#CCC=NCC(C)C + C -> C#CCC=NC + CC(C)C                      4.3                           2.7            -2.0
C#CCC=NCC(C)C + ClCl -> C#CCC=NC(Cl)C(C)C + Cl              -33.1                         -32.2          23.6
C#CCC=NCC(C)C + [H][H] -> C#CCCNCC(C)C                      -21.3                         -12.3          9.0
C#CCC=NCC(C)C + [H][H] -> C=CCC=NCC(C)C                     -41.1                         -32.3          23.7
C#CC1CCO1 + C -> C#C + CC1CCO1                              2.7                           3.0            -2.2
C#CC1CCO1 + [H][H] -> C=CC1CCO1                             -43.2                         -34.2          25.1
C#CC1CCO1 + ClCl -> C#CC1OCC1Cl + Cl                        -29.3                         -28.6          21.0
C#CC1CCO1 + ClCl -> C#CC1CC(Cl)O1 + Cl                      -34.0                         -33.2          24.3
CC(C)OC(=O)CF + ClCl -> CC(CCl)OC(=O)CF + Cl                -26.9                         -26.1          19.1
CC(C)OC(=O)CF + ClCl -> CC(C)OC(=O)C(F)Cl + Cl              -27.3                         -26.5          19.4
CC(C)OC(=O)CF + C -> CC(=O)OC(C)C + CF                      0.4                           -1.1           0.8
CC(C)OC(=O)CF + C -> CC(C)OC=O + CCF                        3.7                           2.1            -1.6
CC(N)C(=O)OCF + ClCl -> NC(CCl)C(=O)OCF + Cl                -27.5                         -26.6          19.5
CC(N)C(=O)OCF + C -> CC(=O)OCF + CCN                        4.9                           2.5            -1.8
CC(N)C(=O)OCF + ClCl -> CC(N)(Cl)C(=O)OCF + Cl              -32.3                         -31.1          22.8
CC(N)C(=O)OCF + O -> CC(N)C(=O)O + OCF                      0.0                           -1.2           0.9
C=NC(=O)CS(C)(=O)=O + ClCl -> C=NC(=O)C(Cl)S(C)(=O)=O + Cl  -22.3                         -21.7          15.9
C=NC(=O)CS(C)(=O)=O + C -> C=NC=O + CCS(C)(=O)=O            10.0                          7.3            -5.4
C=NC(=O)CS(C)(=O)=O + [H][H] -> CNC(=O)CS(C)(=O)=O          -38.8                         -30.8          22.6
C=NC(=O)CS(C)(=O)=O + ClCl -> C=NC(=O)CS(=O)(=O)CCl + Cl    -22.6                         -22.0          16.1
COC1CNC1=O + ClCl -> COC1C(=O)NC1Cl + Cl                    -30.7                         -30.3          22.2
COC1CNC1=O + ClCl -> O=C1NCC1OCCl + Cl                      -31.8                         -31.2          22.9
CCNC + ClCl -> CNCCCl + Cl                                  -29.3                         -28.8          21.1
CCNC + ClCl -> CNC(C)Cl + Cl                                -37.4                         -36.7          26.9
CCNC + C -> CC + CNC                                        4.5                           3.8            -2.8
OCC1CN(S)CCO1 + C -> CC1CN(S)CCO1 + CO                      5.9                           3.8            -2.8
OCC1CN(S)CCO1 -> O=CC1CN(S)CCO1 + [H][H]                    20.7                          11.5           -8.4
OCC1CN(S)CCO1 -> C=C1CN(S)CCO1 + O                          9.2                           -2.1           1.6
OCC1CN(S)CCO1 + ClCl -> OCC1(Cl)CN(S)CCO1 + Cl              -33.5                         -32.6          23.9
CCCCCC(N)=O + O -> CCCCCC(=O)O + N                          0.5                           0.8            -0.6
CCCCCC(N)=O + C -> CC + CCCCC(N)=O                          2.7                           2.1            -1.5
CCCCCC(N)=O + ClCl -> CCC(Cl)CCC(N)=O + Cl                  -33.5                         -32.3          23.7
CCCCCC(N)=O + ClCl -> NC(=O)CCCCCCl + Cl                    -29.3                         -28.4          20.8
NCC1CCCCS1 + OO -> NCC1CCCCS1=O + O                         -53.0                         -51.5          37.7
NCC1CCCCS1 + C -> CC1CCCCS1 + CN                            4.6                           2.8            -2.0
NCC1CCCCS1 + ClCl -> NC(Cl)C1CCCCS1 + Cl                    -34.1                         -33.2          24.3
NCC1CCCCS1 + ClCl -> NCC1CC(Cl)CCS1 + Cl                    -31.8                         -31.1          22.8